Computed geometry and vibrations (gas phase, Å, at the energy minimum)

CO[C@@](C[Si](C)(C)C)(c1ccccc1)[C@@H](CCO)[C@H](N)O, C16H29NO3Si

50
CO[C@@](C[Si](C)(C)C)(c1ccccc1)[C@@H](CCO)[C@H](N)O
H -3.787 -2.017 -0.554
C -1.186 -3.927 -1.173
H 1.527 2.807 -3.291
C -2.657 0.934 0.448
C 1.127 0.016 2.223
H 2.078 0.181 1.719
C 0.621 1.627 -1.751
H -1.285 -1.530 1.003
H 1.726 1.377 3.779
H -3.476 -0.699 -1.690
C 2.833 1.237 -2.634
H -3.714 -2.343 -2.282
C -0.015 0.761 1.532
C 0.749 0.545 -0.877
O 2.181 -0.589 4.244
C -0.644 -1.534 -2.984
H -1.624 -4.282 -0.239
H -0.815 -0.473 -3.165
H 0.925 -1.055 2.193
N 1.542 2.691 1.385
O -0.370 2.893 2.684
C 1.298 0.377 3.684
H 1.587 3.671 1.138
H 3.634 1.503 -3.309
H -0.908 0.586 2.136
H -1.651 -4.483 -1.989
Si -1.437 -2.083 -1.387
H 0.278 -1.848 0.330
H -3.481 1.264 -0.179
H -1.074 -2.095 -3.816
H 2.392 -0.324 5.140
H -0.297 2.193 -1.753
C 1.939 -0.187 -0.905
C 2.972 0.156 -1.771
H 2.073 -1.037 -0.251
H -0.476 2.690 0.708
C -0.645 -1.299 0.143
H 1.997 2.177 0.640
H 0.434 -1.699 -2.985
C 0.152 2.294 1.508
C -0.361 0.209 0.113
H -0.125 -4.181 -1.160
C -3.274 -1.749 -1.479
H -2.532 1.645 1.267
C 1.651 1.968 -2.621
O -1.521 0.890 -0.393
H 3.883 -0.427 -1.771
H 0.329 0.355 4.195
H 0.334 2.858 3.338
H -2.907 -0.046 0.860

Vibrational wavenumbers, cm⁻¹: 19, 41, 54, 68, 70, 84, 95, 111, 136, 142, 147, 156, 166, 175, 192, 198, 204, 210, 212, 219, 224, 236, 252, 258, 272, 284, 298, 302, 327, 351, 366, 388, 418, 435, 494, 514, 537, 564, 613, 627, 633, 664, 675, 687, 701, 702, 709, 720, 758, 779, 792, 810, 825, 858, 865, 868, 874, 888, 907, 938, 949, 998, 1009, 1013, 1017, 1032, 1049, 1054, 1061, 1082, 1085, 1108, 1117, 1128, 1164, 1174, 1179, 1190, 1205, 1219, 1224, 1236, 1242, 1258, 1272, 1283, 1287, 1293, 1297, 1321, 1329, 1340, 1354, 1364, 1395, 1433, 1446, 1452, 1455, 1456, 1459, 1462, 1468, 1472, 1477, 1478, 1488, 1502, 1511, 1525, 1531, 1539, 1626, 1650, 1655, 3003, 3012, 3022, 3022, 3026, 3026, 3050, 3053, 3054, 3063, 3087, 3088, 3102, 3104, 3105, 3107, 3118, 3122, 3124, 3130, 3180, 3188, 3200, 3208, 3223, 3498, 3581, 3814, 3857
Zero-point energy: 271.2 kcal/mol
Entropy at 298.15 K (vibrations below 60 cm^-1 counted as 60): 700.5 J/(mol K)
Rotational constants (GHz): 0.330, 0.225, 0.192

CO[C@@](C[Si](C)(C)C)(c1ccccc1)[C@H](CCO)[C@@H](N)O, C16H29NO3Si

50
CO[C@@](C[Si](C)(C)C)(c1ccccc1)[C@H](CCO)[C@@H](N)O
H -2.148 0.142 -4.083
H 0.259 -0.621 4.315
C -1.622 -2.382 -2.086
H -2.615 -0.462 0.788
C 0.506 0.493 2.633
C -1.606 0.463 -3.191
O 0.937 1.781 3.145
C -1.066 0.854 0.125
C 0.056 -0.181 0.233
H 1.814 -0.563 3.766
C -3.402 1.473 0.287
H 0.022 -1.790 -4.836
H -0.579 0.519 2.540
H -2.337 0.785 -2.448
H -4.420 1.201 0.531
C -3.116 2.752 -0.171
H 2.490 -1.254 1.720
H 2.780 -0.496 0.167
H 3.653 1.525 1.258
C -0.790 2.146 -0.330
H 1.251 -0.659 -4.277
C 2.504 -0.296 1.203
H -1.028 -3.231 -1.745
H -3.905 3.482 -0.288
H -0.517 -3.345 0.965
O -0.583 -1.354 0.723
C -2.387 0.531 0.436
H -1.561 4.077 -0.836
C -1.800 3.086 -0.478
N 0.840 -0.606 3.490
C 0.596 -1.474 -3.964
H 1.123 0.508 -1.507
O 3.526 0.771 3.182
H 0.224 2.427 -0.586
C 1.127 0.378 1.229
H 0.847 -2.715 0.037
Si -0.539 -0.940 -2.573
C 0.627 -0.412 -1.177
H -2.302 -2.107 -1.280
C 0.193 -2.524 0.890
C 3.621 0.564 1.783
H 2.778 1.367 3.328
H 1.291 1.408 0.904
H -2.214 -2.709 -2.942
H 4.576 0.067 1.618
H 0.468 1.941 3.968
H -1.003 1.331 -3.463
H 0.780 -2.475 1.805
H 1.420 -1.163 -1.145
H 1.228 -2.311 -3.662

Vibrational wavenumbers, cm⁻¹: 34, 49, 54, 64, 76, 79, 110, 136, 142, 151, 162, 171, 175, 180, 184, 203, 211, 214, 217, 227, 231, 241, 254, 287, 291, 318, 341, 345, 364, 392, 413, 417, 435, 476, 495, 522, 591, 616, 627, 634, 669, 678, 683, 687, 701, 703, 713, 717, 772, 780, 798, 808, 828, 853, 861, 862, 866, 883, 907, 934, 942, 943, 962, 994, 1008, 1017, 1046, 1052, 1054, 1091, 1100, 1111, 1117, 1131, 1143, 1170, 1174, 1187, 1204, 1210, 1229, 1237, 1251, 1268, 1285, 1287, 1292, 1294, 1296, 1325, 1340, 1348, 1354, 1393, 1404, 1412, 1445, 1455, 1457, 1460, 1466, 1468, 1471, 1475, 1476, 1479, 1484, 1490, 1502, 1510, 1529, 1533, 1628, 1650, 1667, 3003, 3019, 3022, 3023, 3027, 3033, 3058, 3059, 3072, 3089, 3093, 3100, 3103, 3105, 3107, 3109, 3116, 3118, 3125, 3130, 3173, 3181, 3192, 3205, 3224, 3494, 3598, 3688, 3823
Zero-point energy: 272.0 kcal/mol
Entropy at 298.15 K (vibrations below 60 cm^-1 counted as 60): 685.3 J/(mol K)
Rotational constants (GHz): 0.373, 0.225, 0.180

CO[C@@](C[Si](C)(C)C)(c1ccccc1)[C@H](CCO)[C@H](N)O, C16H29NO3Si

50
CO[C@@](C[Si](C)(C)C)(c1ccccc1)[C@H](CCO)[C@H](N)O
H 2.922 2.938 -2.058
H -0.127 4.265 -1.345
H 3.249 3.371 1.056
H 1.632 -2.284 -0.312
C 2.249 2.118 -1.797
O 1.443 -0.306 0.342
C -0.264 -0.537 -1.385
H -0.048 4.546 0.394
H 2.977 -1.578 0.598
H -0.581 -2.616 -0.111
H -1.145 -1.488 -5.056
H -3.107 -2.229 1.230
C 1.894 -1.638 0.528
C -0.151 1.415 0.139
H -2.380 -0.201 -1.171
H -1.276 -0.260 4.491
O -0.649 -3.116 1.883
H -2.790 -2.465 -0.374
H 0.110 0.423 2.563
C 0.537 4.250 -0.479
H -1.842 -0.338 0.938
H 2.850 1.222 -1.649
H 0.239 -1.284 2.886
C -1.628 -0.412 3.467
C 2.469 2.624 1.213
C -0.442 -0.517 2.524
H -0.987 1.695 -0.505
H 1.934 2.894 2.126
C -0.901 -1.223 -4.037
O -2.480 -1.547 3.401
C -0.871 -0.818 1.081
C 0.733 -0.890 -2.291
C -1.125 -2.330 0.790
H 1.210 -1.504 -4.288
H 1.499 -2.080 1.441
H 1.304 5.011 -0.636
H -2.935 -0.816 -3.475
H -0.455 1.691 1.153
C 0.418 -1.234 -3.604
C -1.905 -0.850 -3.148
H 1.765 -0.874 -1.977
H 1.585 1.947 -2.645
H -1.910 -2.316 3.286
H 2.943 1.657 1.374
H -0.994 -3.998 1.710
Si 1.306 2.557 -0.246
N -2.505 -2.703 0.566
C 0.061 -0.108 0.048
C -1.587 -0.509 -1.840
H -2.245 0.446 3.196

Vibrational wavenumbers, cm⁻¹: 20, 41, 54, 62, 68, 91, 110, 128, 141, 150, 159, 164, 170, 176, 183, 197, 202, 204, 216, 221, 232, 240, 251, 285, 299, 319, 331, 351, 358, 394, 424, 433, 475, 504, 509, 551, 564, 591, 613, 624, 627, 661, 678, 679, 699, 708, 711, 724, 762, 781, 784, 804, 848, 859, 862, 867, 877, 881, 897, 921, 944, 965, 996, 1008, 1009, 1017, 1048, 1053, 1070, 1085, 1106, 1116, 1123, 1125, 1157, 1165, 1174, 1184, 1203, 1212, 1221, 1244, 1258, 1269, 1282, 1284, 1288, 1291, 1293, 1321, 1331, 1352, 1354, 1383, 1396, 1417, 1452, 1455, 1456, 1460, 1462, 1462, 1468, 1472, 1477, 1479, 1486, 1499, 1511, 1527, 1528, 1531, 1628, 1647, 1650, 3015, 3022, 3026, 3026, 3028, 3031, 3039, 3056, 3065, 3073, 3079, 3101, 3104, 3105, 3107, 3110, 3121, 3125, 3127, 3140, 3172, 3183, 3192, 3205, 3220, 3488, 3599, 3747, 3802
Zero-point energy: 272.0 kcal/mol
Entropy at 298.15 K (vibrations below 60 cm^-1 counted as 60): 687.5 J/(mol K)
Rotational constants (GHz): 0.328, 0.248, 0.178

CO[C@@H](Cc1ccc([C@H](N)C#CO)cc1C(F)(F)F)NN, C13H16F3N3O2

37
CO[C@@H](Cc1ccc([C@H](N)C#CO)cc1C(F)(F)F)NN
H -2.501 -0.497 -0.190
H -0.519 -1.889 -2.031
C -2.195 -0.892 -1.164
H -4.604 -0.515 -2.360
C 3.167 1.325 1.924
F -0.196 -3.380 1.493
C 1.314 -0.377 1.818
H -2.425 -0.953 -3.589
H 1.457 -0.526 2.877
C 3.888 3.609 0.731
C 0.353 -1.112 1.132
H -5.146 -2.124 -1.851
N 2.739 1.525 3.310
C 1.900 0.748 -0.209
O -3.164 -1.826 -1.618
H 2.495 1.477 -0.741
N -2.040 0.253 -2.032
H 3.487 1.972 3.824
C -0.450 -2.126 1.899
O 4.316 4.726 0.187
H 3.563 5.237 -0.124
C 2.094 0.566 1.155
H 0.799 0.172 -1.948
N -1.971 -0.059 -3.421
H -0.998 -0.160 -3.672
H -2.809 0.894 -1.911
C -0.898 -1.681 -1.029
C 0.148 -0.936 -0.244
H 1.957 2.170 3.323
H -4.734 -0.905 -0.628
F -0.201 -2.088 3.210
C 3.570 2.564 1.237
C -4.477 -1.303 -1.613
H 4.050 0.680 1.968
C 0.944 0.006 -0.890
F -1.774 -1.939 1.753
H -1.139 -2.638 -0.577

Vibrational wavenumbers, cm⁻¹: 11, 32, 36, 48, 59, 65, 100, 107, 118, 131, 133, 147, 166, 188, 232, 240, 264, 281, 292, 297, 301, 342, 356, 366, 386, 389, 414, 442, 460, 472, 511, 539, 568, 592, 607, 656, 676, 681, 748, 766, 776, 784, 820, 847, 900, 904, 946, 949, 954, 984, 994, 1018, 1078, 1090, 1121, 1127, 1160, 1164, 1179, 1188, 1189, 1203, 1212, 1220, 1230, 1230, 1238, 1296, 1310, 1321, 1324, 1330, 1340, 1353, 1377, 1398, 1405, 1457, 1479, 1504, 1508, 1513, 1521, 1540, 1623, 1658, 1668, 1685, 2355, 3002, 3030, 3033, 3062, 3070, 3144, 3153, 3187, 3202, 3232, 3454, 3491, 3551, 3563, 3580, 3815
Zero-point energy: 181.9 kcal/mol
Entropy at 298.15 K (vibrations below 60 cm^-1 counted as 60): 645.9 J/(mol K)
Rotational constants (GHz): 0.406, 0.171, 0.130

CO[C@@H](Cc1cccc(CO)n1)[C@@H]1CCC[C@@H]2CC[C@H]21, C17H25NO2

45
CO[C@@H](Cc1cccc(CO)n1)[C@@H]1CCC[C@@H]2CC[C@H]21
H 1.484 -0.587 -0.833
C -2.094 1.670 -4.673
H -1.480 2.411 0.757
H -2.574 0.333 -3.410
C 0.455 0.607 -2.272
C -0.776 1.621 -3.936
C -1.361 -0.483 2.281
H 0.022 -1.325 -1.507
C 0.778 -2.259 2.954
H 0.061 3.295 0.734
C 1.554 1.410 -2.546
H -0.786 -1.864 0.716
H 2.710 -3.454 3.028
H 0.308 -3.146 2.511
H -1.017 0.497 2.626
C -0.077 -1.784 4.102
H -0.610 2.643 -0.775
C 0.908 -1.211 1.852
C -1.442 -1.439 3.483
H -0.200 -2.532 4.887
H -1.361 0.334 -0.289
C -0.408 -0.934 1.158
H -1.922 1.379 -5.715
C 2.304 -2.461 2.852
H 0.370 -0.895 4.557
H 2.457 1.301 -1.963
H -2.366 -0.342 1.875
O 0.258 1.295 0.555
H 1.244 -0.278 2.317
H -2.463 2.698 -4.679
C -0.342 0.107 0.047
C 0.462 -0.390 -1.154
O -3.054 0.831 -4.088
H -2.101 -1.003 4.236
H 2.993 -1.381 0.962
H 2.303 2.995 -3.793
N -0.691 0.718 -2.964
H 2.843 -1.731 3.457
C 1.463 2.355 -3.563
H -1.913 -2.372 3.160
C 0.279 2.468 -4.272
C -0.489 2.466 0.297
H 1.933 -2.790 0.714
C 2.175 -1.962 1.382
H 0.164 3.191 -5.068

Vibrational wavenumbers, cm⁻¹: 20, 29, 46, 52, 57, 79, 106, 112, 170, 187, 195, 203, 214, 228, 251, 288, 322, 331, 377, 395, 419, 432, 446, 466, 478, 492, 506, 580, 600, 616, 634, 693, 740, 768, 784, 798, 799, 852, 874, 881, 893, 910, 918, 946, 966, 980, 986, 1000, 1007, 1015, 1031, 1039, 1053, 1065, 1082, 1102, 1116, 1120, 1130, 1145, 1157, 1165, 1171, 1184, 1191, 1199, 1209, 1228, 1234, 1238, 1252, 1256, 1261, 1266, 1270, 1277, 1288, 1308, 1312, 1329, 1342, 1343, 1349, 1374, 1376, 1388, 1399, 1418, 1434, 1461, 1472, 1478, 1483, 1487, 1492, 1492, 1501, 1503, 1504, 1509, 1515, 1518, 1627, 1646, 2992, 2999, 3002, 3006, 3010, 3018, 3020, 3024, 3029, 3044, 3052, 3054, 3059, 3062, 3066, 3072, 3079, 3112, 3115, 3125, 3130, 3184, 3198, 3210, 3678
Zero-point energy: 249.1 kcal/mol
Entropy at 298.15 K (vibrations below 60 cm^-1 counted as 60): 595.1 J/(mol K)
Rotational constants (GHz): 0.697, 0.166, 0.153

CO[C@@](Cc1ccccc1C)(OC#N)C(=O)O, C12H13NO4

30
CO[C@@](Cc1ccccc1C)(OC#N)C(=O)O
O 2.524 -0.921 -0.755
O 0.272 -1.905 -2.155
C 2.313 1.623 0.001
C 3.210 -0.725 -1.993
C -1.250 0.765 1.369
H 4.190 -1.169 -1.859
H 0.857 -1.828 0.755
N 3.125 2.123 0.663
C 0.356 -0.759 -1.809
H -0.950 -0.146 -2.973
H 3.320 0.336 -2.214
H -3.003 1.882 1.866
H -3.739 -2.009 0.247
C -3.054 -1.231 0.552
C -0.772 -0.449 0.850
H -1.307 -2.375 0.081
O -0.351 0.246 -2.323
C 1.289 -0.347 -0.660
H -0.866 2.513 2.536
O 1.397 1.120 -0.757
H -4.593 0.151 1.136
C 0.696 -0.753 0.687
C -1.684 -1.434 0.461
H 2.686 -1.229 -2.804
C -0.344 1.874 1.828
C -3.530 -0.025 1.052
H -0.030 2.497 0.990
H 0.558 1.506 2.314
H 1.312 -0.281 1.452
C -2.631 0.950 1.460

Vibrational wavenumbers, cm⁻¹: 26, 57, 70, 75, 80, 96, 122, 152, 170, 188, 198, 219, 259, 279, 302, 378, 392, 413, 447, 464, 484, 498, 523, 538, 554, 617, 641, 684, 727, 750, 765, 769, 798, 849, 860, 887, 968, 994, 1002, 1008, 1035, 1056, 1076, 1104, 1123, 1146, 1179, 1188, 1198, 1207, 1223, 1240, 1248, 1270, 1320, 1335, 1355, 1417, 1430, 1475, 1482, 1486, 1505, 1506, 1506, 1516, 1536, 1628, 1654, 1822, 2303, 3048, 3048, 3069, 3116, 3123, 3127, 3132, 3172, 3176, 3176, 3192, 3207, 3756
Zero-point energy: 147.6 kcal/mol
Entropy at 298.15 K (vibrations below 60 cm^-1 counted as 60): 544.3 J/(mol K)
Rotational constants (GHz): 0.761, 0.410, 0.311